Conformers (calculated, isolated molecules, atoms numbered as in the SMILES, hydrogens last, ±0.4 kJ/mol)

**CO[C@]1(C(C)C)CCCC[C@@H]1C#N**

conformer,shape,ΔE (kJ/mol)
1,C1-O2-C3-C4 139°; O2-C3-C4-C5 -65°; O2 on C3 equatorial; C4 on C3 axial; C12 on C11 axial,0.00
2,C1-O2-C3-C4 -68°; O2-C3-C4-C5 -40°; O2 on C3 equatorial; C4 on C3 axial; C12 on C11 axial,4.83
3,C1-O2-C3-C4 -90°; O2-C3-C4-C5 -59°; O2 on C3 equatorial; C4 on C3 axial; C12 on C11 axial,8.83
4,C1-O2-C3-C4 -57°; O2-C3-C4-C5 177°,10.33
5,C1-O2-C3-C4 -57°; O2-C3-C4-C5 -61°; O2 on C3 equatorial; C4 on C3 axial; C12 on C11 axial,14.80

**CCC(C)(C)C[Si](C)(C)n1nncc1S(=O)(=O)c1ccccn1**

conformer,shape,ΔE (kJ/mol)
1,C1-C2-C3-C4 -179°; C2-C3-C6-Si7 169°; C3-C6-Si7-C8 167°; C6-Si7-N10-N11 -102°; C13-C14-S15-O16 144°,0.00
2,C1-C2-C3-C4 -179°; C2-C3-C6-Si7 169°; C3-C6-Si7-C8 167°; C6-Si7-N10-N11 59°; C13-C14-S15-O16 -148°,5.56
3,C1-C2-C3-C4 64°; C2-C3-C6-Si7 -172°; C3-C6-Si7-C8 -45°; C6-Si7-N10-N11 -104°; C13-C14-S15-O16 -2°,6.89
4,C1-C2-C3-C4 -177°; C2-C3-C6-Si7 49°; C3-C6-Si7-C8 -80°; C6-Si7-N10-N11 -89°; C13-C14-S15-O16 0°,9.59
5,C1-C2-C3-C4 -61°; C2-C3-C6-Si7 172°; C3-C6-Si7-C8 -69°; C6-Si7-N10-N11 -102°; C13-C14-S15-O16 141°,10.27

**CC#C[C@H]1C[C@H]1C(=O)OC**

conformer,shape,ΔE (kJ/mol)
1,C5-C6-C7-O8 13°; C6-C7-O9-C10 -179°,0.00
2,C5-C6-C7-O8 -171°; C6-C7-O9-C10 175°,3.67
3,C5-C6-C7-O8 -15°; C6-C7-O9-C10 -10°,30.14

**CC(C)(C)[C@H](C=O)CCF**

conformer,shape,ΔE (kJ/mol)
1,C1-C2-C5-C6 72°; C2-C5-C6-O7 -106°; C2-C5-C8-C9 -165°; C5-C8-C9-F10 62°,0.00
2,C1-C2-C5-C6 -48°; C2-C5-C6-O7 -83°; C2-C5-C8-C9 -155°; C5-C8-C9-F10 -54°,5.48
3,C1-C2-C5-C6 -168°; C2-C5-C6-O7 121°; C2-C5-C8-C9 -163°; C5-C8-C9-F10 -178°,6.08
4,C1-C2-C5-C6 -177°; C2-C5-C6-O7 -111°; C2-C5-C8-C9 -103°; C5-C8-C9-F10 -61°,9.73
5,C1-C2-C5-C6 81°; C2-C5-C6-O7 -102°; C2-C5-C8-C9 -62°; C5-C8-C9-F10 -51°,14.23

**O=C(CCn1cnnn1)N[C@H]1CC[C@H]2C[C@H]([N+](=O)[O-])[C@H]2NC1**

conformer,shape,ΔE (kJ/mol)
1,O1-C2-C3-C4 -32°; C2-C3-C4-N5 176°; C3-C4-N5-C6 -114°; O1-C2-N10-C11 -2°; C2-N10-C11-C12 144°,0.00
2,O1-C2-C3-C4 -26°; C2-C3-C4-N5 175°; C3-C4-N5-C6 -112°; O1-C2-N10-C11 -3°; C2-N10-C11-C12 148°,0.10
3,O1-C2-C3-C4 -30°; C2-C3-C4-N5 174°; C3-C4-N5-C6 -115°; O1-C2-N10-C11 -3°; C2-N10-C11-C12 80°,2.33
4,O1-C2-C3-C4 27°; C2-C3-C4-N5 -176°; C3-C4-N5-C6 113°; O1-C2-N10-C11 0°; C2-N10-C11-C12 78°,2.59
5,O1-C2-C3-C4 -20°; C2-C3-C4-N5 178°; C3-C4-N5-C6 -112°; O1-C2-N10-C11 2°; C2-N10-C11-C12 87°,3.73

**O=C(CCn1cnnn1)N[C@H]1CC[C@H]2C[C@@H]([N+](=O)[O-])[C@H]2NC1**

conformer,shape,ΔE (kJ/mol)
1,O1-C2-C3-C4 30°; C2-C3-C4-N5 65°; C3-C4-N5-C6 -92°; O1-C2-N10-C11 -1°; C2-N10-C11-C12 74°; hydrogen bond N21-H···O19 2.21 Å,0.00
2,O1-C2-C3-C4 25°; C2-C3-C4-N5 -175°; C3-C4-N5-C6 114°; O1-C2-N10-C11 4°; C2-N10-C11-C12 76°,1.67
3,O1-C2-C3-C4 -22°; C2-C3-C4-N5 177°; C3-C4-N5-C6 -114°; O1-C2-N10-C11 -4°; C2-N10-C11-C12 147°; hydrogen bond N21-H···O18 2.23 Å,4.51
4,O1-C2-C3-C4 22°; C2-C3-C4-N5 -175°; C3-C4-N5-C6 116°; O1-C2-N10-C11 4°; C2-N10-C11-C12 83°; hydrogen bond N21-H···O18 2.23 Å,4.77
5,O1-C2-C3-C4 -18°; C2-C3-C4-N5 178°; C3-C4-N5-C6 -108°; O1-C2-N10-C11 -3°; C2-N10-C11-C12 152°; hydrogen bond N21-H···O18 2.19 Å,10.30